Heats of reaction (calculated, isolated molecules, 298.15 K, ±3 kJ/mol)

| reaction | type | heat of reaction (kJ/mol) | Gibbs energy of reaction (kJ/mol) | log10 K |
| --- | --- | --- | --- | --- |
| CCC=Cc1cc(C(F)(F)F)ccc1Cl + Cl (hydrogen chloride) → CCC=Cc1cccc(C(F)(F)F)c1 + ClCl (chlorine) | reverse of the chlorination of the aromatic ring | 119.6 | 116.7 | -20.4 |
| CCC=Cc1cc(C(F)(F)F)ccc1[N+](=O)[O-] + O (water) → CCC=Cc1cccc(C(F)(F)F)c1 + O[N+](=O)[O-] (nitric acid) | reverse of the nitration of the aromatic ring with nitric acid | 107.2 | 99.9 | -17.5 |
| CCC=Cc1cc([N+](=O)[O-])cc(C(F)(F)F)c1 + O (water) → CCC=Cc1cccc(C(F)(F)F)c1 + O[N+](=O)[O-] (nitric acid) | reverse of the nitration of the aromatic ring with nitric acid | 121.3 | 115.0 | -20.1 |
| CCC(Br)Cc1cccc(C(F)(F)F)c1 → CCC=Cc1cccc(C(F)(F)F)c1 + Br (hydrogen bromide) | reverse of the addition of hydrogen bromide to the C=C bond | 65.3 | 16.9 | -3.0 |
| FC(F)(F)c1cccc(C=CCCCl)c1 + Cl (hydrogen chloride) → CCC=Cc1cccc(C(F)(F)F)c1 + ClCl (chlorine) | reverse of the chlorination of a saturated carbon | 118.9 | 114.6 | -20.1 |
| CCC(Br)C(Br)c1cccc(C(F)(F)F)c1 → CCC=Cc1cccc(C(F)(F)F)c1 + BrBr (bromine) | reverse of the addition of bromine to the C=C bond | 108.4 | 55.9 | -9.8 |
| CCCC(O)c1cccc(C(F)(F)F)c1 → CCC=Cc1cccc(C(F)(F)F)c1 + O (water) | reverse of the addition of water to the C=C bond | 31.4 | -17.0 | 3.0 |
| CCC(Cl)Cc1cccc(C(F)(F)F)c1 → CCC=Cc1cccc(C(F)(F)F)c1 + Cl (hydrogen chloride) | reverse of the addition of hydrogen chloride to the C=C bond | 57.5 | 9.7 | -1.7 |
| CCCC(O)c1cccc(C(N)=O)c1 → CCC=Cc1cccc(C(N)=O)c1 + O (water) | reverse of the addition of water to the C=C bond | 31.9 | -16.8 | 2.9 |
| CCC=Cc1cccc(C(=O)O)c1 + N (ammonia) → CCC=Cc1cccc(C(N)=O)c1 + O (water) | reverse of the hydrolysis of the C(=O)-N bond | 0.6 | 0.0 | -0.0 |
| CCC=Cc1cc(C(N)=O)ccc1Cl + Cl (hydrogen chloride) → CCC=Cc1cccc(C(N)=O)c1 + ClCl (chlorine) | reverse of the chlorination of the aromatic ring | 120.9 | 118.0 | -20.7 |
| CCC(Br)Cc1cccc(C(N)=O)c1 → CCC=Cc1cccc(C(N)=O)c1 + Br (hydrogen bromide) | reverse of the addition of hydrogen bromide to the C=C bond | 66.2 | 18.1 | -3.2 |
| CCC1CC=CCC1c1cccc(C(N)=O)c1 → CCC=Cc1cccc(C(N)=O)c1 + C=CC=C (1,3-butadiene) | reverse of the Diels-Alder reaction with 1,3-butadiene | 154.7 | 89.9 | -15.7 |
| CCCC(Cl)c1cccc(C(N)=O)c1 → CCC=Cc1cccc(C(N)=O)c1 + Cl (hydrogen chloride) | reverse of the addition of hydrogen chloride to the C=C bond | 52.0 | 5.3 | -0.9 |
| C=CCC (1-butene) + Cc1cccc(C(N)=O)c1 → CCC=Cc1cccc(C(N)=O)c1 + C (methane) | reverse of the exchange of groups with methane | -29.6 | -18.3 | 3.2 |
| NC(=O)c1cccc(C=CCCCl)c1 + Cl (hydrogen chloride) → CCC=Cc1cccc(C(N)=O)c1 + ClCl (chlorine) | reverse of the chlorination of a saturated carbon | 119.4 | 115.2 | -20.2 |
| Cc1cccc(C=CC(C)Cl)c1 + Cl (hydrogen chloride) → CCC=Cc1cccc(C)c1 + ClCl (chlorine) | reverse of the chlorination of a saturated carbon | 130.3 | 126.6 | -22.2 |
| CCC=Cc1cccc(C)c1Cl + Cl (hydrogen chloride) → CCC=Cc1cccc(C)c1 + ClCl (chlorine) | reverse of the chlorination of the aromatic ring | 124.4 | 118.4 | -20.7 |
| CCC=Cc1cc(C)cc([N+](=O)[O-])c1 + O (water) → CCC=Cc1cccc(C)c1 + O[N+](=O)[O-] (nitric acid) | reverse of the nitration of the aromatic ring with nitric acid | 131.0 | 125.1 | -21.9 |
| C=Cc1cccc(C)c1 + CCC (propane) → CCC=Cc1cccc(C)c1 + C (methane) | reverse of the exchange of groups with methane | -21.2 | -15.0 | 2.6 |
| CCC(O)Cc1cccc(C)c1 → CCC=Cc1cccc(C)c1 + O (water) | reverse of the addition of water to the C=C bond | 41.0 | -7.8 | 1.4 |
| CCCC(O)c1cccc(C)c1 → CCC=Cc1cccc(C)c1 + O (water) | reverse of the addition of water to the C=C bond | 32.3 | -15.9 | 2.8 |
| CCCC(Cl)c1cccc(C)c1 → CCC=Cc1cccc(C)c1 + Cl (hydrogen chloride) | reverse of the addition of hydrogen chloride to the C=C bond | 52.3 | 6.1 | -1.1 |
| CCC=Cc1ccc(Cl)c(C)c1 + Cl (hydrogen chloride) → CCC=Cc1cccc(C)c1 + ClCl (chlorine) | reverse of the chlorination of the aromatic ring | 127.2 | 122.3 | -21.4 |
| CCCC(Cl)c1cccc(C2CC2)c1 → CCC=Cc1cccc(C2CC2)c1 + Cl (hydrogen chloride) | reverse of the addition of hydrogen chloride to the C=C bond | 52.1 | 6.0 | -1.1 |
| CCC(Cl)Cc1cccc(C2CC2)c1 → CCC=Cc1cccc(C2CC2)c1 + Cl (hydrogen chloride) | reverse of the addition of hydrogen chloride to the C=C bond | 55.8 | 9.1 | -1.6 |
| CCC=Cc1cccc(CCC)c1 → CCC=Cc1cccc(C2CC2)c1 + [H][H] (hydrogen) | reverse of the opening of the three-membered ring with hydrogen | 149.5 | 118.2 | -20.7 |
| CCCC(O)c1cccc(C2CC2)c1 → CCC=Cc1cccc(C2CC2)c1 + O (water) | reverse of the addition of water to the C=C bond | 32.7 | -15.2 | 2.7 |
| CCC=Cc1cccc(C2CC2)c1[N+](=O)[O-] + O (water) → CCC=Cc1cccc(C2CC2)c1 + O[N+](=O)[O-] (nitric acid) | reverse of the nitration of the aromatic ring with nitric acid | 111.8 | 105.6 | -18.5 |
| CCCC(Br)c1cccc(C2CC2)c1 → CCC=Cc1cccc(C2CC2)c1 + Br (hydrogen bromide) | reverse of the addition of hydrogen bromide to the C=C bond | 62.0 | 14.8 | -2.6 |
| CCC=Cc1ccc([N+](=O)[O-])c(C2CC2)c1 + O (water) → CCC=Cc1cccc(C2CC2)c1 + O[N+](=O)[O-] (nitric acid) | reverse of the nitration of the aromatic ring with nitric acid | 118.4 | 111.7 | -19.6 |
| CCC1CC=CCC1c1cccc(C2CC2)c1 → CCC=Cc1cccc(C2CC2)c1 + C=CC=C (1,3-butadiene) | reverse of the Diels-Alder reaction with 1,3-butadiene | 154.6 | 89.5 | -15.7 |
| CCCCc1cccc(C=O)c1 → CCC=Cc1cccc(C=O)c1 + [H][H] (hydrogen) | reverse of the hydrogenation of the C=C bond | 109.9 | 73.3 | -12.8 |
| CCC=Cc1cccc(C(O)OC)c1 → CCC=Cc1cccc(C=O)c1 + CO (methanol) | reverse of the addition of methanol to the carbonyl group | 33.4 | -20.3 | 3.6 |
| CC(Cl)C=Cc1cccc(C=O)c1 + Cl (hydrogen chloride) → CCC=Cc1cccc(C=O)c1 + ClCl (chlorine) | reverse of the chlorination of a saturated carbon | 128.7 | 125.0 | -21.9 |
| CCC=Cc1cccc(C=O)c1Cl + Cl (hydrogen chloride) → CCC=Cc1cccc(C=O)c1 + ClCl (chlorine) | reverse of the chlorination of the aromatic ring | 111.1 | 107.8 | -18.9 |
| CCC=Cc1cccc(C(O)C#N)c1 → CCC=Cc1cccc(C=O)c1 + C#N (hydrogen cyanide) | reverse of the addition of hydrogen cyanide to the carbonyl group | 33.0 | -12.9 | 2.3 |
| CCC(Br)C(Br)c1cccc(C=O)c1 → CCC=Cc1cccc(C=O)c1 + BrBr (bromine) | reverse of the addition of bromine to the C=C bond | 109.3 | 57.0 | -10.0 |
| C=O (formaldehyde) + CCC=Cc1cccc(C)c1 → CCC=Cc1cccc(C=O)c1 + C (methane) | reverse of the exchange of groups with methane | -53.2 | -44.9 | 7.9 |
| CCC=Cc1cccc(C(=O)O)c1 + O (water) → CCC=Cc1cccc(C=O)c1 + OO (hydrogen peroxide) | reverse of the oxidation of the C(=O)-H group with hydrogen peroxide | 364.7 | 358.5 | -62.8 |
| CCCCc1cccc(CO)c1 → CCC=Cc1cccc(CO)c1 + [H][H] (hydrogen) | reverse of the hydrogenation of the C=C bond | 109.3 | 71.7 | -12.6 |
| CCC(Br)Cc1cccc(CO)c1 → CCC=Cc1cccc(CO)c1 + Br (hydrogen bromide) | reverse of the addition of hydrogen bromide to the C=C bond | 66.2 | 18.0 | -3.1 |
| CCC=Cc1cccc(C=O)c1 + [H][H] (hydrogen) → CCC=Cc1cccc(CO)c1 | reverse of the loss of hydrogen from the alcohol | -57.1 | -22.4 | 3.9 |
| CCC(O)Cc1cccc(CO)c1 → CCC=Cc1cccc(CO)c1 + O (water) | reverse of the addition of water to the C=C bond | 39.4 | -9.5 | 1.7 |
| CCCC(Cl)c1cccc(CO)c1 → CCC=Cc1cccc(CO)c1 + Cl (hydrogen chloride) | reverse of the addition of hydrogen chloride to the C=C bond | 51.8 | 5.1 | -0.9 |
| CCC(Cl)Cc1cccc(CO)c1 → CCC=Cc1cccc(CO)c1 + Cl (hydrogen chloride) | reverse of the addition of hydrogen chloride to the C=C bond | 58.0 | 10.8 | -1.9 |
| CCC(Br)C(Br)c1cccc(CO)c1 → CCC=Cc1cccc(CO)c1 + BrBr (bromine) | reverse of the addition of bromine to the C=C bond | 112.1 | 60.6 | -10.6 |
| CCC1CC=CCC1c1cccc(CO)c1 → CCC=Cc1cccc(CO)c1 + C=CC=C (1,3-butadiene) | reverse of the Diels-Alder reaction with 1,3-butadiene | 154.0 | 89.2 | -15.6 |
| CCCC(Cl)c1cccc(O)c1 → CCC=Cc1cccc(O)c1 + Cl (hydrogen chloride) | reverse of the addition of hydrogen chloride to the C=C bond | 51.6 | 5.6 | -1.0 |
| CCC=Cc1ccc(Cl)c(O)c1 + Cl (hydrogen chloride) → CCC=Cc1cccc(O)c1 + ClCl (chlorine) | reverse of the chlorination of the aromatic ring | 128.9 | 125.9 | -22.1 |
| CC(Cl)C=Cc1cccc(O)c1 + Cl (hydrogen chloride) → CCC=Cc1cccc(O)c1 + ClCl (chlorine) | reverse of the chlorination of a saturated carbon | 129.7 | 126.1 | -22.1 |
| CCCC(Br)c1cccc(O)c1 → CCC=Cc1cccc(O)c1 + Br (hydrogen bromide) | reverse of the addition of hydrogen bromide to the C=C bond | 61.8 | 15.4 | -2.7 |
| CCC1CC=CCC1c1cccc(O)c1 → CCC=Cc1cccc(O)c1 + C=CC=C (1,3-butadiene) | reverse of the Diels-Alder reaction with 1,3-butadiene | 154.4 | 90.2 | -15.8 |
| C=CCC (1-butene) + Cc1cccc(O)c1 → CCC=Cc1cccc(O)c1 + C (methane) | reverse of the exchange of groups with methane | -29.2 | -18.5 | 3.2 |
| CCC(Br)C(Br)c1cccc(O)c1 → CCC=Cc1cccc(O)c1 + BrBr (bromine) | reverse of the addition of bromine to the C=C bond | 110.6 | 58.6 | -10.3 |
| CCC=Cc1cc(O)cc([N+](=O)[O-])c1 + O (water) → CCC=Cc1cccc(O)c1 + O[N+](=O)[O-] (nitric acid) | reverse of the nitration of the aromatic ring with nitric acid | 128.9 | 122.8 | -21.5 |
| CCC=Cc1ccc(Cl)c(S)c1 + Cl (hydrogen chloride) → CCC=Cc1cccc(S)c1 + ClCl (chlorine) | reverse of the chlorination of the aromatic ring | 123.0 | 119.2 | -20.9 |
| CCCC(O)c1cccc(S)c1 → CCC=Cc1cccc(S)c1 + O (water) | reverse of the addition of water to the C=C bond | 32.5 | -16.5 | 2.9 |
| Sc1cccc(C=CCCCl)c1 + Cl (hydrogen chloride) → CCC=Cc1cccc(S)c1 + ClCl (chlorine) | reverse of the chlorination of a saturated carbon | 119.5 | 115.0 | -20.2 |
| CCCC(Br)c1cccc(S)c1 → CCC=Cc1cccc(S)c1 + Br (hydrogen bromide) | reverse of the addition of hydrogen bromide to the C=C bond | 60.8 | 13.5 | -2.4 |
| CCC(Cl)Cc1cccc(S)c1 → CCC=Cc1cccc(S)c1 + Cl (hydrogen chloride) | reverse of the addition of hydrogen chloride to the C=C bond | 59.0 | 11.2 | -2.0 |
| CCC=Cc1cc(S)ccc1Cl + Cl (hydrogen chloride) → CCC=Cc1cccc(S)c1 + ClCl (chlorine) | reverse of the chlorination of the aromatic ring | 119.8 | 117.3 | -20.5 |
| CCC1CC=CCC1c1cccc(S)c1 → CCC=Cc1cccc(S)c1 + C=CC=C (1,3-butadiene) | reverse of the Diels-Alder reaction with 1,3-butadiene | 154.8 | 89.3 | -15.6 |
| CCC=Cc1cccc(S)c1[N+](=O)[O-] + O (water) → CCC=Cc1cccc(S)c1 + O[N+](=O)[O-] (nitric acid) | reverse of the nitration of the aromatic ring with nitric acid | 106.4 | 97.1 | -17.0 |